**Conformers, computed (isolated molecules, atoms numbered as in the SMILES, hydrogens last, machine-learned potential, ±0.1 kcal/mol)**

**N#C[C@H]1CC[C@H](CN)CC1**

conformer  shape                                                                           energy above the lowest (kcal/mol)
1          C5-C6-C7-N8 174°; C6-C7-N8-H19 172°; C2 on C3 equatorial; C7 on C6 equatorial   0.00
2          C5-C6-C7-N8 62°; C6-C7-N8-H19 -62°; C2 on C3 equatorial; C7 on C6 equatorial    0.37
3          C5-C6-C7-N8 -61°; C6-C7-N8-H19 -164°; C2 on C3 equatorial; C7 on C6 equatorial  0.44
4          C5-C6-C7-N8 177°; C6-C7-N8-H19 178°; C2 on C3 axial; C7 on C6 axial             1.33
5          C5-C6-C7-N8 173°; C6-C7-N8-H19 -55°; C2 on C3 axial; C7 on C6 axial             1.86

**F/C=C/C[C@@H]1CO1**

conformer  shape                                energy above the lowest (kcal/mol)
1          C2-C3-C4-C5 120°; C3-C4-C5-C6 143°   0.00
2          C2-C3-C4-C5 -123°; C3-C4-C5-C6 27°   0.05
3          C2-C3-C4-C5 -116°; C3-C4-C5-C6 -92°  0.11
4          C2-C3-C4-C5 116°; C3-C4-C5-C6 -94°   0.42
5          C2-C3-C4-C5 -14°; C3-C4-C5-C6 144°   0.44

**F/C=C\C[C@@H]1CO1**

conformer  shape                                energy above the lowest (kcal/mol)
1          C2-C3-C4-C5 121°; C3-C4-C5-C6 142°   0.00
2          C2-C3-C4-C5 -121°; C3-C4-C5-C6 28°   0.05
3          C2-C3-C4-C5 -113°; C3-C4-C5-C6 -89°  0.51
4          C2-C3-C4-C5 -124°; C3-C4-C5-C6 147°  1.02
5          C2-C3-C4-C5 2°; C3-C4-C5-C6 -95°     1.83

**CCO[C@@H]1[C@@H](CCc2ncc(CCO)o2)CCCN1C=O**

conformer  shape                                                                                       energy above the lowest (kcal/mol)
1          C1-C2-O3-C4 175°; C2-O3-C4-C5 -170°; C4-C5-C6-C7 -54°; C5-C6-C7-C8 -58°; C6-C7-C8-N9 -29°   0.00
2          C1-C2-O3-C4 -69°; C2-O3-C4-C5 -141°; C4-C5-C6-C7 -57°; C5-C6-C7-C8 -47°; C6-C7-C8-N9 106°   0.08
3          C1-C2-O3-C4 65°; C2-O3-C4-C5 -176°; C4-C5-C6-C7 -62°; C5-C6-C7-C8 -172°; C6-C7-C8-N9 5°     0.15
4          C1-C2-O3-C4 -103°; C2-O3-C4-C5 -168°; C4-C5-C6-C7 174°; C5-C6-C7-C8 61°; C6-C7-C8-N9 21°    1.65
5          C1-C2-O3-C4 -68°; C2-O3-C4-C5 -145°; C4-C5-C6-C7 -173°; C5-C6-C7-C8 180°; C6-C7-C8-N9 122°  1.89